Bond lengths and angles (calculated, isolated molecules, atoms numbered as in the SMILES, hydrogens last):

**COP(=O)(OC)[C@@H](C)CCF**

| bond | length (Å) |
| --- | --- |
| C1-O2 | 1.435 |
| O2-P3 | 1.590 |
| P3=O4 | 1.463 |
| P3-O5 | 1.580 |
| O5-C6 | 1.435 |
| P3-C7 | 1.800 |
| C7-C8 | 1.531 |
| C7-C9 | 1.532 |
| C9-C10 | 1.510 |
| C10-F11 | 1.396 |

| angle | value (degrees) |
| --- | --- |
| C1-O2-P3 | 118.5 |
| O2-P3-O4 | 113.5 |
| O2-P3-O5 | 101.1 |
| O2-P3-C7 | 107.6 |
| O4-P3-O5 | 116.5 |
| O4-P3-C7 | 114.5 |
| O5-P3-C7 | 102.2 |
| P3-O5-C6 | 118.4 |
| P3-C7-C8 | 109.2 |
| P3-C7-C9 | 115.4 |
| C8-C7-C9 | 110.4 |
| C7-C9-C10 | 115.6 |
| C9-C10-F11 | 109.6 |

**CS[C@@H](C)CCBr**

| bond | length (Å) |
| --- | --- |
| C1-S2 | 1.800 |
| S2-C3 | 1.818 |
| C3-C4 | 1.520 |
| C3-C5 | 1.525 |
| C5-C6 | 1.513 |
| C6-Br7 | 1.952 |

| angle | value (degrees) |
| --- | --- |
| C1-S2-C3 | 100.0 |
| S2-C3-C4 | 112.0 |
| S2-C3-C5 | 108.1 |
| C4-C3-C5 | 111.0 |
| C3-C5-C6 | 115.0 |
| C5-C6-Br7 | 111.5 |